Calculated electron affinities of radicals (isolated molecules, 298.15 K, from a machine-learned potential, ±2 kJ/mol)

| radical | anion | electron affinity (kJ/mol) |
| --- | --- | --- |
| COC(=O)[C]1COC(c2ccccc2)C1 | COC(=O)[C-]1COC(c2ccccc2)C1 | 174.5 |
| COC1C[C](C(=O)O)CO1 | COC1C[C-](C(=O)O)CO1 | 169.7 |
| COC1CC(C([O])=O)CO1 | COC1CC(C(=O)[O-])CO1 | 347.1 |